## Conformers (computed, gas phase, atoms numbered as in the SMILES, hydrogens last, ±0.1 kcal/mol)

### N#Cc1cnc(NO)n1C#N

conformer: shape, relative energy (kcal/mol)
1: N5-C6-N7-O8 133°; C6-N7-O8-H14 121°, 0.00
2: N5-C6-N7-O8 -11°; C6-N7-O8-H14 -3°; hydrogen bond O8-H···N5 2.06 Å, 3.60
3: N5-C6-N7-O8 -133°; C6-N7-O8-H14 64°, 4.63

### C#CC1CCN(Cl)CC1

1: C2 on C3 equatorial; Cl7 on N6 equatorial, 0.00
2: C2 on C3 axial; Cl7 on N6 equatorial, 0.01
3: C2 on C3 axial; Cl7 on N6 axial, 1.13
4: C2 on C3 equatorial; Cl7 on N6 axial, 1.53

### CC(=O)NCC(=O)OCCF

1: C1-C2-N4-C5 180°; C2-N4-C5-C6 -177°; N4-C5-C6-O7 0°; C5-C6-O8-C9 -180°; C6-O8-C9-C10 -81°, 0.00
2: C1-C2-N4-C5 168°; C2-N4-C5-C6 -77°; N4-C5-C6-O7 -11°; C5-C6-O8-C9 178°; C6-O8-C9-C10 -80°, 0.60
3: C1-C2-N4-C5 179°; C2-N4-C5-C6 179°; N4-C5-C6-O7 2°; C5-C6-O8-C9 -178°; C6-O8-C9-C10 -83°, 1.00
4: C1-C2-N4-C5 -167°; C2-N4-C5-C6 90°; N4-C5-C6-O7 7°; C5-C6-O8-C9 180°; C6-O8-C9-C10 -176°, 1.22
5: C1-C2-N4-C5 -171°; C2-N4-C5-C6 74°; N4-C5-C6-O7 -173°; C5-C6-O8-C9 -179°; C6-O8-C9-C10 -83°, 1.54

### CN(C)CC(=O)CS

1: C1-N2-C4-C5 -165°; N2-C4-C5-O6 -146°; C4-C5-C7-S8 56°; C5-C7-S8-H19 -75°, 0.00
2: C1-N2-C4-C5 -67°; N2-C4-C5-O6 139°; C4-C5-C7-S8 166°; C5-C7-S8-H19 28°, 0.57
3: C1-N2-C4-C5 75°; N2-C4-C5-O6 -128°; C4-C5-C7-S8 -93°; C5-C7-S8-H19 73°, 1.33
4: C1-N2-C4-C5 63°; N2-C4-C5-O6 9°; C4-C5-C7-S8 87°; C5-C7-S8-H19 60°, 1.51

### C=C[C@H](N/C=C/C(=C)C)N(C)C

1: C1-C2-C3-N4 -134°; C2-C3-N4-C5 59°; C3-N4-C5-C6 148°; C5-C6-C7-C8 -179°; C2-C3-N10-C11 -75°, 0.00
2: C1-C2-C3-N4 -112°; C2-C3-N4-C5 -64°; C3-N4-C5-C6 151°; C5-C6-C7-C8 -179°; C2-C3-N10-C11 -177°, 0.46
3: C1-C2-C3-N4 -20°; C2-C3-N4-C5 -62°; C3-N4-C5-C6 -155°; C5-C6-C7-C8 180°; C2-C3-N10-C11 63°, 0.76
4: C1-C2-C3-N4 149°; C2-C3-N4-C5 -52°; C3-N4-C5-C6 -158°; C5-C6-C7-C8 180°; C2-C3-N10-C11 -162°, 0.95
5: C1-C2-C3-N4 -114°; C2-C3-N4-C5 142°; C3-N4-C5-C6 160°; C5-C6-C7-C8 -179°; C2-C3-N10-C11 -178°, 1.09

### O=C(O)[C@H]1C[C@H](F)CO1

1: O1-C2-O3-H10 179°; O1-C2-C4-C5 64°; hydrogen bond O3-H···O9 1.91 Å, 0.00
2: O1-C2-O3-H10 1°; O1-C2-C4-C5 -96°, 0.85
3: O1-C2-O3-H10 1°; O1-C2-C4-C5 98°, 1.26
4: O1-C2-O3-H10 -1°; O1-C2-C4-C5 -47°, 1.34
5: O1-C2-O3-H10 -179°; O1-C2-C4-C5 55°; hydrogen bond O3-H···O9 1.91 Å, 1.96